Conformers (calculated, isolated molecules, atoms numbered as in the SMILES, hydrogens last, from a machine-learned potential, ±0.1 kcal/mol):

CC[C@H]1C[C@@H]2CCCC[C@H]2O[C@]1(C)N:

conformer: shape | ΔE (kcal/mol)
1: C1-C2-C3-C4 63°; O11-C12-N14-H36 58° | 0.00
2: C1-C2-C3-C4 163°; O11-C12-N14-H36 53° | 1.60
3: C1-C2-C3-C4 52°; O11-C12-N14-H36 54° | 2.49
4: C1-C2-C3-C4 65°; O11-C12-N14-H36 152° | 2.71
5: C1-C2-C3-C4 -67°; O11-C12-N14-H36 59° | 2.96

CC[C@H]1C[C@H]2CCCN[C@@]2([C@@H](O)C2CCCCC2)N1:

1: C1-C2-C3-C4 176°; N9-C10-C11-O12 40°; C10-C11-O12-H37 61°; C10-C11-C13-C14 50°; C4 on C5 axial; C11 on C10 axial; N19 on C10 equatorial; C11 on C13 equatorial | 0.00
2: C1-C2-C3-C4 -179°; N9-C10-C11-O12 -73°; C10-C11-O12-H37 -70°; C10-C11-C13-C14 147°; C4 on C5 axial; C11 on C10 axial; N19 on C10 equatorial; C11 on C13 equatorial | 0.05
3: C1-C2-C3-C4 75°; N9-C10-C11-O12 41°; C10-C11-O12-H37 -23°; C10-C11-C13-C14 57°; hydrogen bond O12-H···N9 1.90 Å | 0.48
4: C1-C2-C3-C4 -61°; N9-C10-C11-O12 -83°; C10-C11-O12-H37 -176°; C10-C11-C13-C14 61°; C4 on C5 axial; C11 on C10 axial; N19 on C10 equatorial; C11 on C13 equatorial | 1.52
5: C1-C2-C3-C4 178°; N9-C10-C11-O12 70°; C10-C11-O12-H37 49°; C10-C11-C13-C14 -60°; hydrogen bond O12-H···N19 2.12 Å | 1.56